## Geometry (computed, isolated molecules, Å, at the energy minimum)

19
C7H10OS
C 2.0114 -0.4110 -0.5486
H 0.1407 2.4985 2.0285
H -0.0971 -2.1106 -0.2603
S -1.4080 1.3247 0.7069
C -0.3611 -1.1027 -0.5541
H 0.8926 -0.8362 -2.2557
C 0.7462 -0.3670 -1.2811
C -1.7901 -0.8919 -0.9600
H 0.9359 1.1467 1.1648
H -1.6466 -0.9949 1.2620
H -0.0741 0.8266 2.6092
H -2.4584 -1.7369 -1.0171
O -1.1217 2.0316 -0.5684
H -1.9615 -0.0968 -1.6738
C -1.3247 -0.4348 0.3932
H 0.4522 0.6680 -1.4545
C 3.0441 -0.4641 0.0718
C 0.0605 1.4560 1.7302
H 3.9598 -0.5053 0.6070
SMILES: C#CC[C@@H]1C[C@@H]1[S@@](C)=O